# Vibrations (calculated, isolated molecules, harmonic)

## CN(C)[C@H](N)C(=O)OCBr, C5H11BrN2O2

Vibrational wavenumbers, cm⁻¹: 28, 55, 78, 99, 169, 216, 254, 261, 267, 314, 328, 356, 399, 417, 431, 570, 646, 687, 765, 803, 827, 914, 972, 1036, 1059, 1072, 1112, 1126, 1192, 1197, 1251, 1266, 1292, 1308, 1340, 1394, 1420, 1449, 1474, 1477, 1491, 1504, 1512, 1526, 1657, 1811, 2982, 2984, 3081, 3085, 3087, 3125, 3130, 3134, 3224, 3518, 3611
Zero-point energy: 108.3 kcal/mol
Entropy at 298.15 K (vibrations below 60 cm^-1 counted as 60): 452.0 J/(mol K)
Rotational constants (GHz): 1.576, 0.520, 0.479

## CN(C)[C@H](N)C(=O)OCC1CC1, C8H16N2O2

Vibrational wavenumbers, cm⁻¹: 22, 49, 56, 93, 125, 136, 213, 246, 254, 255, 278, 301, 332, 340, 388, 398, 420, 479, 558, 706, 770, 784, 808, 829, 851, 907, 911, 948, 957, 1017, 1036, 1046, 1056, 1072, 1081, 1125, 1138, 1147, 1190, 1202, 1208, 1212, 1226, 1234, 1280, 1292, 1306, 1372, 1406, 1427, 1446, 1457, 1473, 1476, 1489, 1502, 1508, 1510, 1522, 1524, 1642, 1785, 2960, 2976, 3057, 3076, 3077, 3084, 3108, 3122, 3134, 3145, 3151, 3178, 3233, 3246, 3515, 3611
Zero-point energy: 153.7 kcal/mol
Entropy at 298.15 K (vibrations below 60 cm^-1 counted as 60): 481.0 J/(mol K)
Rotational constants (GHz): 1.658, 0.511, 0.446

## CN(C)[C@H](N)C(=O)OCS(C)(=O)=O, C6H14N2O4S

Vibrational wavenumbers, cm⁻¹: 34, 40, 67, 79, 107, 162, 181, 200, 223, 236, 245, 255, 262, 291, 312, 346, 364, 382, 430, 452, 477, 537, 612, 665, 699, 760, 800, 837, 865, 922, 960, 983, 1014, 1026, 1071, 1078, 1119, 1129, 1169, 1182, 1198, 1203, 1260, 1275, 1309, 1334, 1358, 1381, 1388, 1415, 1443, 1453, 1462, 1470, 1475, 1489, 1504, 1515, 1530, 1672, 1820, 2991, 2998, 3054, 3074, 3082, 3087, 3092, 3120, 3135, 3164, 3168, 3171, 3513, 3601
Zero-point energy: 138.4 kcal/mol
Entropy at 298.15 K (vibrations below 60 cm^-1 counted as 60): 510.3 J/(mol K)
Rotational constants (GHz): 1.295, 0.453, 0.402

## CN(C)[C@H](N)C(=O)OC[N+](=O)[O-], C5H11N3O4

Vibrational wavenumbers, cm⁻¹: 38, 49, 58, 86, 112, 179, 225, 235, 250, 272, 300, 327, 340, 366, 390, 424, 534, 571, 608, 673, 732, 767, 797, 886, 900, 920, 1056, 1076, 1097, 1111, 1121, 1145, 1186, 1191, 1206, 1255, 1306, 1307, 1384, 1395, 1410, 1441, 1448, 1476, 1477, 1490, 1504, 1512, 1526, 1641, 1643, 1828, 2947, 2968, 3077, 3080, 3094, 3122, 3127, 3142, 3206, 3520, 3618
Zero-point energy: 116.0 kcal/mol
Entropy at 298.15 K (vibrations below 60 cm^-1 counted as 60): 471.4 J/(mol K)
Rotational constants (GHz): 1.796, 0.564, 0.508

## CN(C)COC(=O)[C@H](N)C#N, C6H11N3O2

Vibrational wavenumbers, cm⁻¹: 33, 46, 80, 101, 141, 199, 216, 232, 241, 250, 269, 325, 376, 406, 435, 470, 561, 626, 665, 776, 809, 852, 861, 905, 973, 1061, 1079, 1109, 1127, 1146, 1184, 1199, 1249, 1276, 1334, 1367, 1378, 1391, 1422, 1450, 1471, 1488, 1502, 1511, 1517, 1535, 1642, 1806, 2279, 2986, 3000, 3084, 3089, 3091, 3110, 3130, 3141, 3182, 3516, 3614
Zero-point energy: 113.4 kcal/mol
Entropy at 298.15 K (vibrations below 60 cm^-1 counted as 60): 457.6 J/(mol K)
Rotational constants (GHz): 1.739, 0.751, 0.634